## Conformers, computed (isolated molecules, atoms numbered as in the SMILES, hydrogens last, from a machine-learned potential, ±0.004 eV)

### COC(=O)COC(=O)CO[N+](=O)[O-]

conformer,shape,ΔE (eV)
1,C1-O2-C3-O4 1°; O2-C3-C5-O6 176°; C3-C5-O6-C7 -72°; C5-O6-C7-O8 -7°; O6-C7-C9-O10 172°,0.000
2,C1-O2-C3-O4 0°; O2-C3-C5-O6 -179°; C3-C5-O6-C7 74°; C5-O6-C7-O8 5°; O6-C7-C9-O10 -13°,0.022
3,C1-O2-C3-O4 -1°; O2-C3-C5-O6 -174°; C3-C5-O6-C7 73°; C5-O6-C7-O8 6°; O6-C7-C9-O10 -174°,0.033
4,C1-O2-C3-O4 -5°; O2-C3-C5-O6 -12°; C3-C5-O6-C7 -68°; C5-O6-C7-O8 -4°; O6-C7-C9-O10 -176°,0.041

### COC(=O)COC(=O)CS

conformer,shape,ΔE (eV)
1,C1-O2-C3-O4 1°; O2-C3-C5-O6 175°; C3-C5-O6-C7 -71°; C5-O6-C7-O8 -7°; O6-C7-C9-S10 154°,0.000
2,C1-O2-C3-O4 -1°; O2-C3-C5-O6 -178°; C3-C5-O6-C7 70°; C5-O6-C7-O8 8°; O6-C7-C9-S10 72°,0.030
3,C1-O2-C3-O4 -5°; O2-C3-C5-O6 -13°; C3-C5-O6-C7 -69°; C5-O6-C7-O8 -4°; O6-C7-C9-S10 -81°,0.032
4,C1-O2-C3-O4 -2°; O2-C3-C5-O6 -9°; C3-C5-O6-C7 -73°; C5-O6-C7-O8 0°; O6-C7-C9-S10 72°,0.046
5,C1-O2-C3-O4 -3°; O2-C3-C5-O6 -12°; C3-C5-O6-C7 -71°; C5-O6-C7-O8 -1°; O6-C7-C9-S10 -155°,0.047

### COC(=O)COC(=O)CSC

conformer,shape,ΔE (eV)
1,C1-O2-C3-O4 0°; O2-C3-C5-O6 -180°; C3-C5-O6-C7 72°; C5-O6-C7-O8 5°; O6-C7-C9-S10 76°,0.000
2,C1-O2-C3-O4 0°; O2-C3-C5-O6 -174°; C3-C5-O6-C7 74°; C5-O6-C7-O8 3°; O6-C7-C9-S10 -91°,0.011
3,C1-O2-C3-O4 1°; O2-C3-C5-O6 175°; C3-C5-O6-C7 -71°; C5-O6-C7-O8 -6°; O6-C7-C9-S10 -170°,0.044
4,C1-O2-C3-O4 3°; O2-C3-C5-O6 13°; C3-C5-O6-C7 71°; C5-O6-C7-O8 -1°; O6-C7-C9-S10 -91°,0.044
5,C1-O2-C3-O4 1°; O2-C3-C5-O6 179°; C3-C5-O6-C7 -73°; C5-O6-C7-O8 -5°; O6-C7-C9-S10 -150°,0.045

### COC(=O)COC(=O)Cc1ccc(C)cc1

conformer,shape,ΔE (eV)
1,C1-O2-C3-O4 0°; O2-C3-C5-O6 -174°; C3-C5-O6-C7 74°; C5-O6-C7-O8 3°; O6-C7-C9-C10 -79°,0.000
2,C1-O2-C3-O4 1°; O2-C3-C5-O6 174°; C3-C5-O6-C7 -71°; C5-O6-C7-O8 -7°; O6-C7-C9-C10 163°,0.009
3,C1-O2-C3-O4 -1°; O2-C3-C5-O6 -173°; C3-C5-O6-C7 71°; C5-O6-C7-O8 6°; O6-C7-C9-C10 -165°,0.010
4,C1-O2-C3-O4 -1°; O2-C3-C5-O6 -175°; C3-C5-O6-C7 71°; C5-O6-C7-O8 6°; O6-C7-C9-C10 -178°,0.015
5,C1-O2-C3-O4 0°; O2-C3-C5-O6 177°; C3-C5-O6-C7 -73°; C5-O6-C7-O8 -4°; O6-C7-C9-C10 -48°,0.017